# Heats of reaction, computed (isolated molecules, 298.15 K, machine-learned potential, ±0.9 kcal/mol)

reaction,type,heat of reaction (kcal/mol),ΔG (kcal/mol),log10 K
CCc1ccc2nc(S(C)(=O)=O)[nH]c2c1 + chlorine (ClCl) → CS(=O)(=O)c1nc2ccc(CCCl)cc2[nH]1 + hydrogen chloride (Cl),chlorination of a saturated carbon,-28.5,-27.9,20.5
CCc1ccc2nc(S(C)(=O)=O)[nH]c2c1 + chlorine (ClCl) → CCc1cc(Cl)c2nc(S(C)(=O)=O)[nH]c2c1 + hydrogen chloride (Cl),chlorination of the aromatic ring,-28.0,-27.5,20.2
CCc1ccc2nc(S(C)(=O)=O)[nH]c2c1 + chlorine (ClCl) → CCc1ccc2nc(S(C)(=O)=O)[nH]c2c1Cl + hydrogen chloride (Cl),chlorination of the aromatic ring,-29.6,-28.9,21.2
CCc1ccc2nc(S(C)(=O)=O)[nH]c2c1 + chlorine (ClCl) → CC(Cl)c1ccc2nc(S(C)(=O)=O)[nH]c2c1 + hydrogen chloride (Cl),chlorination of a saturated carbon,-29.9,-28.9,21.2
CCc1ccc2nc(S(C)(=O)=O)[nH]c2c1 + methane (C) → ethane (CC) + Cc1ccc2nc(S(C)(=O)=O)[nH]c2c1,exchange of groups with methane,2.6,1.2,-0.9
CCc1ccc2nc(S(C)(=O)=O)[nH]c2c1 + nitric acid (O[N+](=O)[O-]) → CCc1cc2[nH]c(S(C)(=O)=O)nc2cc1[N+](=O)[O-] + water (O),nitration of the aromatic ring with nitric acid,-27.0,-25.1,18.4
CCc1ccc2nc(S(C)(=O)=O)[nH]c2c1 + nitric acid (O[N+](=O)[O-]) → CCc1cc([N+](=O)[O-])c2nc(S(C)(=O)=O)[nH]c2c1 + water (O),nitration of the aromatic ring with nitric acid,-25.3,-23.9,17.6